## Bond dissociation enthalpies (computed, isolated molecules, 298.15 K, some bonds left out, ±0.02 eV)

### C=CCC(=O)N(C)Cc1ccc(N)cc1

bond: radicals formed, bond dissociation enthalpy (eV)
- C-C: allyl radical ([CH2]C=C) + CN([C]=O)Cc1ccc(N)cc1, 3.059
- C-N: C=CCC(=O)[N]C + [CH2]c1ccc(N)cc1, 3.402
- C-H: C=C[CH]C(=O)N(C)Cc1ccc(N)cc1 + hydrogen atom ([H]), 3.587
- C-H: C=CCC(=O)N(C)[CH]c1ccc(N)cc1 + hydrogen atom ([H]), 3.700
- C-N: C=CCC(=O)[N]Cc1ccc(N)cc1 + methyl radical ([CH3]), 3.900
- N-H: C=CCC(=O)N(C)Cc1ccc([NH])cc1 + hydrogen atom ([H]), 3.928
- C-N: C=CC[C]=O + C[N]Cc1ccc(N)cc1, 4.026
- C-H: [CH2]N(Cc1ccc(N)cc1)C(=O)CC=C + hydrogen atom ([H]), 4.061
- C-C: [CH2]N(C)C(=O)CC=C + Nc1cc[c]cc1, 4.195
- C-C: vinyl radical ([CH]=C) + [CH2]C(=O)N(C)Cc1ccc(N)cc1, 4.223
- C-N: C=CCC(=O)N(C)Cc1cc[c]cc1 + amino radical ([NH2]), 4.519
- C-H: C=[C]CC(=O)N(C)Cc1ccc(N)cc1 + hydrogen atom ([H]), 4.654
- C-H: [CH]=CCC(=O)N(C)Cc1ccc(N)cc1 + hydrogen atom ([H]), 4.836
- C-H: C=CCC(=O)N(C)Cc1[c]cc(N)cc1 + hydrogen atom ([H]), 4.862
- C-H: C=CCC(=O)N(C)Cc1c[c]c(N)cc1 + hydrogen atom ([H]), 4.900

### C=CCCC(=O)N(C)C[Si](C)(C)C

- C-C: allyl radical ([CH2]C=C) + [CH2]C(=O)N(C)C[Si](C)(C)C, 3.122
- C-Si: [CH2]N(C)C(=O)CCC=C + C[Si](C)C, 3.489
- C-N: C=CCCC(=O)[N]C[Si](C)(C)C + methyl radical ([CH3]), 3.552
- C-N: C=CCCC(=O)[N]C + [CH2][Si](C)(C)C, 3.715
- C-H: C=C[CH]CC(=O)N(C)C[Si](C)(C)C + hydrogen atom ([H]), 3.721
- C-C: [CH2]CC=C + CN([C]=O)C[Si](C)(C)C, 3.721
- C-N: C=CCC[C]=O + C[N]C[Si](C)(C)C, 3.801
- C-H: C=CCCC(=O)N(C)[CH][Si](C)(C)C + hydrogen atom ([H]), 3.818
- C-H: [CH2]N(C[Si](C)(C)C)C(=O)CCC=C + hydrogen atom ([H]), 3.933
- C-Si: C=CCCC(=O)N(C)C[Si](C)C + methyl radical ([CH3]), 4.000
- C-H: C=CC[CH]C(=O)N(C)C[Si](C)(C)C + hydrogen atom ([H]), 4.109
- C-H: [CH2][Si](C)(C)CN(C)C(=O)CCC=C + hydrogen atom ([H]), 4.363
- C-C: vinyl radical ([CH]=C) + [CH2]CC(=O)N(C)C[Si](C)(C)C, 4.368
- C-H: C=[C]CCC(=O)N(C)C[Si](C)(C)C + hydrogen atom ([H]), 4.673
- C-H: [CH]=CCCC(=O)N(C)C[Si](C)(C)C + hydrogen atom ([H]), 4.805

### C=CCCC(=O)N(C)Cc1ccc(F)cc1

- C-C: allyl radical ([CH2]C=C) + [CH2]C(=O)N(C)Cc1ccc(F)cc1, 3.131
- C-N: C=CCCC(=O)[N]C + [CH2]c1ccc(F)cc1, 3.407
- C-H: C=C[CH]CC(=O)N(C)Cc1ccc(F)cc1 + hydrogen atom ([H]), 3.691
- C-H: C=CCCC(=O)N(C)[CH]c1ccc(F)cc1 + hydrogen atom ([H]), 3.722
- C-C: [CH2]CC=C + CN([C]=O)Cc1ccc(F)cc1, 3.738
- C-N: C=CCCC(=O)[N]Cc1ccc(F)cc1 + methyl radical ([CH3]), 3.863
- C-N: C=CCC[C]=O + C[N]Cc1ccc(F)cc1, 3.974
- C-H: [CH2]N(Cc1ccc(F)cc1)C(=O)CCC=C + hydrogen atom ([H]), 4.007
- C-H: C=CC[CH]C(=O)N(C)Cc1ccc(F)cc1 + hydrogen atom ([H]), 4.122
- C-C: [CH2]N(C)C(=O)CCC=C + Fc1cc[c]cc1, 4.159
- C-C: vinyl radical ([CH]=C) + [CH2]CC(=O)N(C)Cc1ccc(F)cc1, 4.367
- C-H: C=[C]CCC(=O)N(C)Cc1ccc(F)cc1 + hydrogen atom ([H]), 4.675
- C-H: [CH]=CCCC(=O)N(C)Cc1ccc(F)cc1 + hydrogen atom ([H]), 4.801
- C-H: C=CCCC(=O)N(C)Cc1[c]cc(F)cc1 + hydrogen atom ([H]), 4.885
- C-H: C=CCCC(=O)N(C)Cc1c[c]c(F)cc1 + hydrogen atom ([H]), 4.986
- C-F: C=CCCC(=O)N(C)Cc1cc[c]cc1 + fluorine atom ([F]), 5.490

### C=CCCN(C)C(=O)CSC

- C-C: allyl radical ([CH2]C=C) + [CH2]N(C)C(=O)CSC, 2.993
- C-S: [CH2]C(=O)N(C)CCC=C + C[S], 3.061
- C-S: C=CCCN(C)C(=O)C[S] + methyl radical ([CH3]), 3.283
- C-C: C=CCCN(C)[C]=O + [CH2]SC, 3.421
- C-H: C=C[CH]CN(C)C(=O)CSC + hydrogen atom ([H]), 3.752
- C-H: C=CCCN(C)C(=O)[CH]SC + hydrogen atom ([H]), 3.855
- C-N: C=CCC[N]C(=O)CSC + methyl radical ([CH3]), 3.903
- C-N: [CH2]CC=C + C[N]C(=O)CSC, 3.942
- C-N: C=CCC[N]C + CSC[C]=O, 3.992
- C-H: [CH2]N(CCC=C)C(=O)CSC + hydrogen atom ([H]), 4.006
- C-H: C=CC[CH]N(C)C(=O)CSC + hydrogen atom ([H]), 4.104
- C-H: [CH2]SCC(=O)N(C)CCC=C + hydrogen atom ([H]), 4.110
- C-C: vinyl radical ([CH]=C) + [CH2]CN(C)C(=O)CSC, 4.414
- C-H: C=[C]CCN(C)C(=O)CSC + hydrogen atom ([H]), 4.700
- C-H: [CH]=CCCN(C)C(=O)CSC + hydrogen atom ([H]), 4.839

### C=CCCN(C)C(C)=O

- C-C: allyl radical ([CH2]C=C) + [CH2]N(C)C(C)=O, 2.919
- C-H: C=C[CH]CN(C)C(C)=O + hydrogen atom ([H]), 3.742
- C-C: C=CCCN(C)[C]=O + methyl radical ([CH3]), 3.753
- C-N: C=CCC[N]C(C)=O + methyl radical ([CH3]), 3.846
- C-N: [CH2]CC=C + C[N]C(C)=O, 3.923
- C-N: C=CCC[N]C + acetyl radical (C[C]=O), 3.932
- C-H: [CH2]N(CCC=C)C(C)=O + hydrogen atom ([H]), 3.993
- C-H: C=CC[CH]N(C)C(C)=O + hydrogen atom ([H]), 4.067
- C-H: [CH2]C(=O)N(C)CCC=C + hydrogen atom ([H]), 4.291
- C-C: vinyl radical ([CH]=C) + [CH2]CN(C)C(C)=O, 4.412
- C-H: C=[C]CCN(C)C(C)=O + hydrogen atom ([H]), 4.673
- C-H: [CH]=CCCN(C)C(C)=O + hydrogen atom ([H]), 4.811

### C=CCN(C)C(=O)CC

- C-N: allyl radical ([CH2]C=C) + CCC(=O)[N]C, 3.263
- C-H: C=C[CH]N(C)C(=O)CC + hydrogen atom ([H]), 3.573
- C-C: C=CCN(C)[C]=O + ethyl radical ([CH2]C), 3.705
- C-C: [CH2]C(=O)N(C)CC=C + methyl radical ([CH3]), 3.763
- C-N: C=CC[N]C(=O)CC + methyl radical ([CH3]), 3.908
- C-N: C=CC[N]C + CC[C]=O, 3.952
- C-C: vinyl radical ([CH]=C) + [CH2]N(C)C(=O)CC, 4.011
- C-H: [CH2]N(CC=C)C(=O)CC + hydrogen atom ([H]), 4.015
- C-H: C=CCN(C)C(=O)[CH]C + hydrogen atom ([H]), 4.110
- C-H: [CH2]CC(=O)N(C)CC=C + hydrogen atom ([H]), 4.410
- C-H: C=[C]CN(C)C(=O)CC + hydrogen atom ([H]), 4.714
- C-H: [CH]=CCN(C)C(=O)CC + hydrogen atom ([H]), 4.834

### C=CCN(C)C(=O)CC(=O)OC

- C-N: allyl radical ([CH2]C=C) + C[N]C(=O)CC(=O)OC, 3.319
- C-C: C=CCN(C)[C]=O + [CH2]C(=O)OC, 3.505
- C-O: C=CCN(C)C(=O)CC([O])=O + methyl radical ([CH3]), 3.831
- C-C: [CH2]C(=O)N(C)CC=C + CO[C]=O, 3.868
- C-N: C=CC[N]C(=O)CC(=O)OC + methyl radical ([CH3]), 3.873
- C-N: C=CC[N]C + COC(=O)C[C]=O, 4.031
- C-C: vinyl radical ([CH]=C) + [CH2]N(C)C(=O)CC(=O)OC, 4.075
- C-H: [CH2]N(CC=C)C(=O)CC(=O)OC + hydrogen atom ([H]), 4.089
- C-H: C=CCN(C)C(=O)[CH]C(=O)OC + hydrogen atom ([H]), 4.194
- C-H: [CH2]OC(=O)CC(=O)N(C)CC=C + hydrogen atom ([H]), 4.329
- C-O: C=CCN(C)C(=O)C[C]=O + methoxy radical (C[O]), 4.349
- C-H: C=[C]CN(C)C(=O)CC(=O)OC + hydrogen atom ([H]), 4.725
- C-H: [CH]=CCN(C)C(=O)CC(=O)OC + hydrogen atom ([H]), 4.860

### C=CCN(C)C(=O)CC(C)(C)C

- C-N: allyl radical ([CH2]C=C) + C[N]C(=O)CC(C)(C)C, 3.226
- C-H: C=C[CH]N(C)C(=O)CC(C)(C)C + hydrogen atom ([H]), 3.457
- C-C: [CH2]C(=O)N(C)CC=C + tert-butyl radical (C[C](C)C), 3.563
- C-C: C=CCN(C)[C]=O + [CH2]C(C)(C)C, 3.673
- C-C: C=CCN(C)C(=O)C[C](C)C + methyl radical ([CH3]), 3.730
- C-N: C=CC[N]C(=O)CC(C)(C)C + methyl radical ([CH3]), 3.856
- C-N: C=CC[N]C + CC(C)(C)C[C]=O, 3.883
- C-C: vinyl radical ([CH]=C) + [CH2]N(C)C(=O)CC(C)(C)C, 3.986
- C-H: [CH2]N(CC=C)C(=O)CC(C)(C)C + hydrogen atom ([H]), 3.987
- C-H: C=CCN(C)C(=O)[CH]C(C)(C)C + hydrogen atom ([H]), 4.114
- C-H: [CH2]C(C)(C)CC(=O)N(C)CC=C + hydrogen atom ([H]), 4.418
- C-H: C=[C]CN(C)C(=O)CC(C)(C)C + hydrogen atom ([H]), 4.684
- C-H: [CH]=CCN(C)C(=O)CC(C)(C)C + hydrogen atom ([H]), 4.812